# Calculated isomers of C10H18N2O3S (gas phase, 298.15 K, ±0.3 kcal/mol)

isomer	enthalpy above the lowest of these (kcal/mol)
COC(=O)NC(=O)[C@H]1[C@H](SC)CCC[C@H]1N	0.0
COC(=O)NC(=O)[C@@H]1[C@H](SC)CCC[C@H]1N	0.6
COC(=O)NC(=O)[C@H]1[C@H](N)CCC[C@@H]1SC	2.1
COC(=O)NC(=O)[C@H]1[C@@H](N)CCC[C@H]1SC	2.3